Heats of reaction, computed (gas phase, 298.15 K, from a machine-learned potential, ±0.7 kcal/mol)

reaction: type, reaction enthalpy (kcal/mol), Gibbs energy of reaction (kcal/mol), log10 K
N#CCc1cc(C2CO2)[nH]n1 + ClCl (chlorine) ⇌ N#CC(Cl)c1cc(C2CO2)[nH]n1 + Cl (hydrogen chloride): chlorination of a saturated carbon, -22.7, -22.0, 16.1
N#CCc1cc(C2CO2)[nH]n1 + O[N+](=O)[O-] (nitric acid) ⇌ N#CCc1n[nH]c(C2CO2)c1[N+](=O)[O-] + O (water): nitration of the aromatic ring with nitric acid, -27.7, -25.9, 19.0
N#CCc1cc(C=O)[nH]n1 + CO (methanol) ⇌ COC(O)c1cc(CC#N)n[nH]1: addition of methanol to the carbonyl group, -9.4, 3.2, -2.3
N#CCc1cc(C=O)[nH]n1 + O (water) ⇌ N#CCc1cc(C(O)O)[nH]n1: hydration of the carbonyl group, -4.4, 6.8, -5.0
N#CCc1cc(Cc2ccccc2)[nH]n1 + ClCl (chlorine) ⇌ N#CCc1cc(Cc2ccc(Cl)cc2)[nH]n1 + Cl (hydrogen chloride): chlorination of the aromatic ring, -28.9, -28.2, 20.6
N#CCc1cc(Cc2ccccc2)[nH]n1 + O[N+](=O)[O-] (nitric acid) ⇌ N#CCc1cc(Cc2cccc([N+](=O)[O-])c2)[nH]n1 + O (water): nitration of the aromatic ring with nitric acid, -29.6, -27.9, 20.4
N#Cc1cc(C(F)F)[nH]n1 + C (methane) ⇌ Cc1cc(C#N)n[nH]1 + FCF: exchange of groups with methane, 1.4, -0.9, 0.6